Enthalpies of isomers of C6H12O3S, computed (gas phase, 298.15 K, machine-learned potential, ±0.5 kcal/mol):

{"isomer": "CC(C)(CC=O)S(C)(=O)=O", "delta_h_relative_to_the_lowest_isomer_listed_kcal_per_mol": 7.1}
{"isomer": "CC(=O)O[C@H](C)C[S@@](C)=O", "delta_h_relative_to_the_lowest_isomer_listed_kcal_per_mol": 5.0}
{"isomer": "COCC[C@H](S)OC(C)=O", "delta_h_relative_to_the_lowest_isomer_listed_kcal_per_mol": 4.3}
{"isomer": "CS(=O)(=O)[C@H]1CCC[C@@H]1O", "delta_h_relative_to_the_lowest_isomer_listed_kcal_per_mol": 2.5}
{"isomer": "CO[C@H](CSC)OC(C)=O", "delta_h_relative_to_the_lowest_isomer_listed_kcal_per_mol": 0.0}